Computed reaction thermochemistry (isolated molecules, 298.15 K, ±3 kJ/mol)

reaction	type	reaction enthalpy (kJ/mol)
CCc1coc(SC)n1 + hydrogen peroxide, OO = CCc1coc(S(C)=O)n1 + water, O	oxidation of the sulfur atom with hydrogen peroxide	-182